Computed tautomers (isolated molecules, 298.15 K, from a machine-learned potential, ±0.4 kcal/mol)

{"tautomer_a": "C=CCCC=O", "tautomer_b": "C=CCC=CO", "delta_h_a_to_b_kcal_per_mol": 7.9, "delta_g_a_to_b_kcal_per_mol": 8.2}
{"tautomer_a": "N#Cc1cc(=O)[nH][nH]1", "tautomer_b": "N#Cc1cc(O)[nH]n1", "delta_h_a_to_b_kcal_per_mol": -6.8, "delta_g_a_to_b_kcal_per_mol": -7.1}
{"tautomer_a": "N#CC1=NNC(=O)C1", "tautomer_b": "N#Cc1cc(O)[nH]n1", "delta_h_a_to_b_kcal_per_mol": -0.2, "delta_g_a_to_b_kcal_per_mol": 0.0}
{"tautomer_a": "N#Cc1cc(O)n[nH]1", "tautomer_b": "N#Cc1cc(O)[nH]n1", "delta_h_a_to_b_kcal_per_mol": 2.6, "delta_g_a_to_b_kcal_per_mol": 2.4}
{"tautomer_a": "N#CC1=NN=C(O)C1", "tautomer_b": "N#Cc1cc(O)[nH]n1", "delta_h_a_to_b_kcal_per_mol": -14.0, "delta_g_a_to_b_kcal_per_mol": -14.1}